**Enthalpies of isomers of C7H7F3O4, computed (isolated molecules, 298.15 K, ±1 kJ/mol)**

isomer	ΔH relative to the lowest isomer listed (kJ/mol)
O=C(O)C[C@@H]1COC(=O)[C@@H]1C(F)(F)F	5.1
O=C(O)C[C@@H]1COC(=O)[C@H]1C(F)(F)F	0.0